Computed bonds broken and formed (gas phase, 298.15 K, bond dissociation enthalpies in kJ/mol, machine-learned potential, ±2 kJ/mol)

CCc1ccnc(N)n1 + S -> NS + CCc1ccncn1; broken N-C in CCc1ccnc(N)n1 463.6, S-H in S 380.5; formed N-S in NS 278.6, C-H in CCc1ccncn1 453.8; ΔH 844.1 - 732.4 = 111.7 kJ/mol

O=C(O)CCBr + C -> CCCBr + O=CO; broken C-C in O=C(O)CCBr 376.4, C-H in C 438.0; formed C-C in CCCBr 367.2, C-H in O=CO 411.6; ΔH 814.4 - 778.8 = 35.6 kJ/mol

COP(=O)(C=CO)OC + Cl -> COP(=O)(C=CCl)OC + O; broken C-O in COP(=O)(C=CO)OC 497.0, Cl-H in Cl 431.1; formed C-Cl in COP(=O)(C=CCl)OC 397.1, O-H in O 496.4; ΔH 928.1 - 893.5 = 34.6 kJ/mol